Bond lengths and angles of N[C@H]1CCC[C@@]2(C=O)[C@H](C(=O)Nc3cnns3)CC[C@H]12, calculated (gas phase, atoms numbered as in the SMILES, hydrogens last)

bond	length (Å)
N1-C2	1.458
C2-C3	1.528
C3-C4	1.528
C4-C5	1.534
C5-C6	1.529
C6-C7	1.513
C7=O8	1.214
C6-C9	1.545
C9-C10	1.514
C10=O11	1.220
C10-N12	1.366
N12-C13	1.381
C13:C14	1.373
C14:N15	1.359
N15:N16	1.289
N16:S17	1.682
C9-C18	1.548
C18-C19	1.550
C19-C20	1.527
C20-C2	1.523
C20-C6	1.551
S17:C13	1.702
N1-H21	1.014
N1-H22	1.012
C2-H23	1.096
C3-H24	1.090
C3-H25	1.096
C4-H26	1.090
C4-H27	1.092
C5-H28	1.093
C5-H29	1.092
C7-H30	1.100
C9-H31	1.091
N12-H32	1.010
C14-H33	1.078
C18-H34	1.087
C18-H35	1.088
C19-H36	1.091
C19-H37	1.088
C20-H38	1.099

angle	value (degrees)
N1-C2-C3	108.9
N1-C2-C20	114.7
C3-C2-C20	107.8
C2-C3-C4	113.5
C3-C4-C5	113.2
C4-C5-C6	111.6
C5-C6-C7	110.0
C5-C6-C9	116.3
C5-C6-C20	109.4
C7-C6-C9	113.0
C7-C6-C20	108.5
C9-C6-C20	98.8
C6-C7-O8	125.3
C6-C9-C10	117.0